Bonds broken and formed, computed (gas phase, 298.15 K, bond dissociation enthalpies in kJ/mol, from a machine-learned potential, ±2 kJ/mol)

OCCOB(O)c1ccnnn1 + hydrogen peroxide, OO -> OCCOB(O)O + Oc1ccnnn1
Broken: B-C in OCCOB(O)c1ccnnn1 490.0, O-O in hydrogen peroxide, OO 209.5
Formed: B-O in OCCOB(O)O 629.1, C-O in Oc1ccnnn1 484.0
ΔH = 699.5 - 1113.1 = -413.6 kJ/mol